**Heats of reaction (computed, gas phase, 298.15 K, machine-learned potential, ±4 kJ/mol)**

{"reaction": "O=S(=O)(Nc1cscc1NO)C1CCCC2CCCNC21 + O[N+](=O)[O-] -> O=[N+]([O-])c1scc(NS(=O)(=O)C2CCCC3CCCNC32)c1NO + O", "type": "nitration of the aromatic ring with nitric acid", "delta_h_kj_per_mol": -89}
{"reaction": "O=S(=O)(Nc1cscc1NO)C1CCCC2CCCNC21 + ClCl -> O=S(=O)(Nc1c(NO)csc1Cl)C1CCCC2CCCNC21 + Cl", "type": "chlorination of the aromatic ring", "delta_h_kj_per_mol": -94}
{"reaction": "O=S(=O)(Nc1cscc1NO)C1CCCC2CCCNC21 + O[N+](=O)[O-] -> O=[N+]([O-])c1scc(NO)c1NS(=O)(=O)C1CCCC2CCCNC21 + O", "type": "nitration of the aromatic ring with nitric acid", "delta_h_kj_per_mol": -89}
{"reaction": "O=S(=O)(Nc1cscc1NO)C1CCCC2CCCNC21 + ClCl -> O=S(=O)(Nc1cscc1NO)C1(Cl)CCCC2CCCNC21 + Cl", "type": "chlorination of a saturated carbon", "delta_h_kj_per_mol": -88}
{"reaction": "O=S(=O)(Nc1cscc1NO)C1CCCC2CCCNC21 + ClCl -> O=S(=O)(Nc1csc(Cl)c1NO)C1CCCC2CCCNC21 + Cl", "type": "chlorination of the aromatic ring", "delta_h_kj_per_mol": -91}
{"reaction": "O=S(=O)(Nc1cscc1NO)C1CCCC2CCCNC21 + ClCl -> O=S(=O)(Nc1cscc1NO)C1CCCC2CC(Cl)CNC21 + Cl", "type": "chlorination of a saturated carbon", "delta_h_kj_per_mol": -102}
{"reaction": "O=S(=O)(Nc1cscn1)c1nnno1 + O[N+](=O)[O-] -> O=[N+]([O-])c1nc(NS(=O)(=O)c2nnno2)cs1 + O", "type": "nitration of the aromatic ring with nitric acid", "delta_h_kj_per_mol": -88}
{"reaction": "O=S(=O)(Nc1cscn1)c1nnno1 + ClCl -> O=S(=O)(Nc1ncsc1Cl)c1nnno1 + Cl", "type": "chlorination of the aromatic ring", "delta_h_kj_per_mol": -89}
{"reaction": "O=S(=O)(Nc1cscn1)c1nnno1 + ClCl -> O=S(=O)(Nc1csc(Cl)n1)c1nnno1 + Cl", "type": "chlorination of the aromatic ring", "delta_h_kj_per_mol": -108}
{"reaction": "O=S(=O)(Nc1cscn1)c1nnno1 + O[N+](=O)[O-] -> O=[N+]([O-])c1scnc1NS(=O)(=O)c1nnno1 + O", "type": "nitration of the aromatic ring with nitric acid", "delta_h_kj_per_mol": -95}
{"reaction": "O=S(=O)(Nc1nc[nH]n1)C1CCCCC1 + ClCl -> O=S(=O)(Nc1nc[nH]n1)C1CCC(Cl)CC1 + Cl", "type": "chlorination of a saturated carbon", "delta_h_kj_per_mol": -132}
{"reaction": "O=S(=O)(Nc1nc[nH]n1)C1CCCCC1 + O[N+](=O)[O-] -> O=[N+]([O-])c1nc(NS(=O)(=O)C2CCCCC2)n[nH]1 + O", "type": "nitration of the aromatic ring with nitric acid", "delta_h_kj_per_mol": -83}
{"reaction": "O=S(=O)(Nc1nc[nH]n1)C1CCCCC1 + ClCl -> O=S(=O)(Nc1n[nH]c(Cl)n1)C1CCCCC1 + Cl", "type": "chlorination of the aromatic ring", "delta_h_kj_per_mol": -109}
{"reaction": "O=S(=O)(Nc1ncc(Cl)cc1OC(F)(F)F)c1cnccn1 + O[N+](=O)[O-] -> O=[N+]([O-])c1cncc(S(=O)(=O)Nc2ncc(Cl)cc2OC(F)(F)F)n1 + O", "type": "nitration of the aromatic ring with nitric acid", "delta_h_kj_per_mol": -104}
{"reaction": "O=S(=O)(Nc1ncc(Cl)cc1OC(F)(F)F)c1cnccn1 + O[N+](=O)[O-] -> O=[N+]([O-])c1c(Cl)cnc(NS(=O)(=O)c2cnccn2)c1OC(F)(F)F + O", "type": "nitration of the aromatic ring with nitric acid", "delta_h_kj_per_mol": -69}
{"reaction": "O=S(=O)(Nc1ncc(Cl)cc1OC(F)(F)F)c1cnccn1 + ClCl -> O=S(=O)(Nc1ncc(Cl)c(Cl)c1OC(F)(F)F)c1cnccn1 + Cl", "type": "chlorination of the aromatic ring", "delta_h_kj_per_mol": -102}
{"reaction": "O=S(=O)(Nc1ncc(Cl)cc1OC(F)(F)F)c1cnccn1 + ClCl -> O=S(=O)(Nc1ncc(Cl)cc1OC(F)(F)F)c1nccnc1Cl + Cl", "type": "chlorination of the aromatic ring", "delta_h_kj_per_mol": -104}
{"reaction": "O=S(=O)(Nc1ncc[nH]1)c1cccc(C(O)c2cccnc2)n1 + O[N+](=O)[O-] -> O=[N+]([O-])c1cnc(NS(=O)(=O)c2cccc(C(O)c3cccnc3)n2)[nH]1 + O", "type": "nitration of the aromatic ring with nitric acid", "delta_h_kj_per_mol": -119}
{"reaction": "O=S(=O)(Nc1ncc[nH]1)c1cccc(C(O)c2cccnc2)n1 + ClCl -> O=S(=O)(Nc1ncc[nH]1)c1cccc(C(O)(Cl)c2cccnc2)n1 + Cl", "type": "chlorination of a saturated carbon", "delta_h_kj_per_mol": -133}
{"reaction": "O=S(=O)(Nc1ncc[nH]1)c1cccc(C(O)c2cccnc2)n1 + ClCl -> O=S(=O)(Nc1ncc[nH]1)c1nc(C(O)c2cccnc2)ccc1Cl + Cl", "type": "chlorination of the aromatic ring", "delta_h_kj_per_mol": -106}
{"reaction": "O=S(=O)(Nc1ncc[nH]1)c1cccc(C(O)c2cccnc2)n1 + ClCl -> O=S(=O)(Nc1nc(Cl)c[nH]1)c1cccc(C(O)c2cccnc2)n1 + Cl", "type": "chlorination of the aromatic ring", "delta_h_kj_per_mol": -115}
{"reaction": "O=S(=O)(Nc1ncc[nH]1)c1cccc(C(O)c2cccnc2)n1 -> O=C(c1cccnc1)c1cccc(S(=O)(=O)Nc2ncc[nH]2)n1 + [H][H]", "type": "loss of hydrogen from the alcohol", "delta_h_kj_per_mol": 63}
{"reaction": "O=S(=O)(Nc1ncc[nH]1)c1cccc(C(O)c2cccnc2)n1 + C -> Cc1cccc(S(=O)(=O)Nc2ncc[nH]2)n1 + OCc1cccnc1", "type": "exchange of groups with methane", "delta_h_kj_per_mol": 32}
{"reaction": "O=S(=O)(Nc1ncc[nH]1)c1cccc(C(O)c2cccnc2)n1 + O[N+](=O)[O-] -> O=[N+]([O-])c1ncccc1C(O)c1cccc(S(=O)(=O)Nc2ncc[nH]2)n1 + O", "type": "nitration of the aromatic ring with nitric acid", "delta_h_kj_per_mol": -124}
{"reaction": "O=S(=O)(Nc1ncc[nH]1)c1cccc(C(O)c2cccnc2)n1 + C -> Cc1cccnc1 + O=S(=O)(Nc1ncc[nH]1)c1cccc(CO)n1", "type": "exchange of groups with methane", "delta_h_kj_per_mol": 23}
{"reaction": "O=S(=O)(Nc1ncn[nH]1)c1ccccc1 + ClCl -> O=S(=O)(Nc1nc(Cl)n[nH]1)c1ccccc1 + Cl", "type": "chlorination of the aromatic ring", "delta_h_kj_per_mol": -111}
{"reaction": "O=S(=O)(Nc1ncn[nH]1)c1ccccc1 + O[N+](=O)[O-] -> O=[N+]([O-])c1ccccc1S(=O)(=O)Nc1ncn[nH]1 + O", "type": "nitration of the aromatic ring with nitric acid", "delta_h_kj_per_mol": -98}
{"reaction": "O=S(=O)(Nc1ncn[nH]1)c1ccccc1 + ClCl -> O=S(=O)(Nc1ncn[nH]1)c1ccccc1Cl + Cl", "type": "chlorination of the aromatic ring", "delta_h_kj_per_mol": -109}
{"reaction": "O=S(=O)(Nc1ncn[nH]1)c1ccccc1 + O[N+](=O)[O-] -> O=[N+]([O-])c1n[nH]c(NS(=O)(=O)c2ccccc2)n1 + O", "type": "nitration of the aromatic ring with nitric acid", "delta_h_kj_per_mol": -91}
{"reaction": "O=S(=O)(Nc1ncns1)C1CC2CCCNC2S1 + OO -> O=S1C2NCCCC2CC1S(=O)(=O)Nc1ncns1 + O", "type": "oxidation of the sulfur atom with hydrogen peroxide", "delta_h_kj_per_mol": -200}
{"reaction": "O=S(=O)(Nc1ncns1)C1CC2CCCNC2S1 + O[N+](=O)[O-] -> O=[N+]([O-])c1nsc(NS(=O)(=O)C2CC3CCCNC3S2)n1 + O", "type": "nitration of the aromatic ring with nitric acid", "delta_h_kj_per_mol": -95}
{"reaction": "O=S(=O)(Nc1ncns1)C1CC2CCCNC2S1 + ClCl -> O=S(=O)(Nc1ncns1)C1CC2CCC(Cl)NC2S1 + Cl", "type": "chlorination of a saturated carbon", "delta_h_kj_per_mol": -128}
{"reaction": "O=S(=O)(Nc1ncns1)C1CC2CCCNC2S1 + ClCl -> O=S(=O)(Nc1ncns1)C1(Cl)CC2CCCNC2S1 + Cl", "type": "chlorination of a saturated carbon", "delta_h_kj_per_mol": -106}
{"reaction": "O=S(=O)(Nc1ncns1)C1CC2CCCNC2S1 + ClCl -> O=S(=O)(Nc1nc(Cl)ns1)C1CC2CCCNC2S1 + Cl", "type": "chlorination of the aromatic ring", "delta_h_kj_per_mol": -115}
{"reaction": "O=S(=O)(Nc1ncns1)c1ccccc1 + ClCl -> O=S(=O)(Nc1nc(Cl)ns1)c1ccccc1 + Cl", "type": "chlorination of the aromatic ring", "delta_h_kj_per_mol": -115}
{"reaction": "O=S(=O)(Nc1ncns1)c1ccccc1 + O[N+](=O)[O-] -> O=[N+]([O-])c1nsc(NS(=O)(=O)c2ccccc2)n1 + O", "type": "nitration of the aromatic ring with nitric acid", "delta_h_kj_per_mol": -90}
{"reaction": "O=S(=O)(Nc1ncns1)c1ccccc1 + O[N+](=O)[O-] -> O=[N+]([O-])c1cccc(S(=O)(=O)Nc2ncns2)c1 + O", "type": "nitration of the aromatic ring with nitric acid", "delta_h_kj_per_mol": -114}
{"reaction": "O=S(=O)(Nc1ncns1)c1ccccc1 + ClCl -> O=S(=O)(Nc1ncns1)c1ccccc1Cl + Cl", "type": "chlorination of the aromatic ring", "delta_h_kj_per_mol": -110}
{"reaction": "O=S(=O)(Nc1ncon1)c1cccc(CCn2cccn2)c1 + O[N+](=O)[O-] -> O=[N+]([O-])c1ccc(CCn2cccn2)cc1S(=O)(=O)Nc1ncon1 + O", "type": "nitration of the aromatic ring with nitric acid", "delta_h_kj_per_mol": -83}
{"reaction": "O=S(=O)(Nc1ncon1)c1cccc(CCn2cccn2)c1 + ClCl -> O=S(=O)(Nc1ncon1)c1cccc(CCn2nccc2Cl)c1 + Cl", "type": "chlorination of the aromatic ring", "delta_h_kj_per_mol": -119}
{"reaction": "O=S(=O)(Nc1ncon1)c1cccc(CCn2cccn2)c1 + ClCl -> O=S(=O)(Nc1ncon1)c1cccc(CCn2cc(Cl)cn2)c1 + Cl", "type": "chlorination of the aromatic ring", "delta_h_kj_per_mol": -107}
{"reaction": "O=S(=O)(Nc1ncon1)c1cccc(CCn2cccn2)c1 + ClCl -> O=S(=O)(Nc1ncon1)c1cccc(CC(Cl)n2cccn2)c1 + Cl", "type": "chlorination of a saturated carbon", "delta_h_kj_per_mol": -109}
{"reaction": "O=S(=O)(Nc1ncon1)c1cccc(CCn2cccn2)c1 + C -> CCc1cccc(S(=O)(=O)Nc2ncon2)c1 + Cn1cccn1", "type": "exchange of groups with methane", "delta_h_kj_per_mol": 33}
{"reaction": "O=S(=O)(Nc1ncon1)c1cccc(CCn2cccn2)c1 + C -> CCn1cccn1 + Cc1cccc(S(=O)(=O)Nc2ncon2)c1", "type": "exchange of groups with methane", "delta_h_kj_per_mol": 25}
{"reaction": "O=S(=O)(Nc1ncon1)c1cccc(CCn2cccn2)c1 + O[N+](=O)[O-] -> O=[N+]([O-])c1c(CCn2cccn2)cccc1S(=O)(=O)Nc1ncon1 + O", "type": "nitration of the aromatic ring with nitric acid", "delta_h_kj_per_mol": -79}
{"reaction": "O=S(=O)(Nc1ncon1)c1cccc(CCn2cccn2)c1 + ClCl -> O=S(=O)(Nc1ncon1)c1cccc(C(Cl)Cn2cccn2)c1 + Cl", "type": "chlorination of a saturated carbon", "delta_h_kj_per_mol": -113}
{"reaction": "O=S(=O)(Nc1ncsn1)C1CCCC1 + O[N+](=O)[O-] -> O=[N+]([O-])c1nc(NS(=O)(=O)C2CCCC2)ns1 + O", "type": "nitration of the aromatic ring with nitric acid", "delta_h_kj_per_mol": -85}
{"reaction": "O=S(=O)(Nc1ncsn1)C1CCCC1 + ClCl -> O=S(=O)(Nc1nsc(Cl)n1)C1CCCC1 + Cl", "type": "chlorination of the aromatic ring", "delta_h_kj_per_mol": -110}
{"reaction": "O=S(=O)(Nc1ncsn1)C1CCCC1 + ClCl -> O=S(=O)(Nc1ncsn1)C1(Cl)CCCC1 + Cl", "type": "chlorination of a saturated carbon", "delta_h_kj_per_mol": -109}
{"reaction": "O=S(=O)(Nc1ncsn1)C1CCCC1 + ClCl -> O=S(=O)(Nc1ncsn1)C1CCCC1Cl + Cl", "type": "chlorination of a saturated carbon", "delta_h_kj_per_mol": -125}
{"reaction": "O=S(=O)(Nc1nnc[nH]1)c1nnc[nH]1 + O[N+](=O)[O-] -> O=[N+]([O-])c1nnc(NS(=O)(=O)c2nnc[nH]2)[nH]1 + O", "type": "nitration of the aromatic ring with nitric acid", "delta_h_kj_per_mol": -90}
{"reaction": "O=S(=O)(Nc1nnc[nH]1)c1nnc[nH]1 + ClCl -> O=S(=O)(Nc1nnc(Cl)[nH]1)c1nnc[nH]1 + Cl", "type": "chlorination of the aromatic ring", "delta_h_kj_per_mol": -107}
{"reaction": "O=S(=O)(Nc1nnc[nH]1)c1nnc[nH]1 + ClCl -> O=S(=O)(Nc1nnc[nH]1)c1nnc(Cl)[nH]1 + Cl", "type": "chlorination of the aromatic ring", "delta_h_kj_per_mol": -102}
{"reaction": "O=S(=O)(Nc1nnc[nH]1)c1nnc[nH]1 + O[N+](=O)[O-] -> O=[N+]([O-])c1nnc(S(=O)(=O)Nc2nnc[nH]2)[nH]1 + O", "type": "nitration of the aromatic ring with nitric acid", "delta_h_kj_per_mol": -76}
{"reaction": "O=S(=O)(Nc1nncs1)C1CSc2cscc21 + OO -> O=S1CC(S(=O)(=O)Nc2nncs2)c2cscc21 + O", "type": "oxidation of the sulfur atom with hydrogen peroxide", "delta_h_kj_per_mol": -190}
{"reaction": "O=S(=O)(Nc1nncs1)C1CSc2cscc21 + ClCl -> O=S(=O)(Nc1nnc(Cl)s1)C1CSc2cscc21 + Cl", "type": "chlorination of the aromatic ring", "delta_h_kj_per_mol": -101}
{"reaction": "O=S(=O)(Nc1nncs1)C1CSc2cscc21 + ClCl -> O=S(=O)(Nc1nncs1)C1c2cscc2SC1Cl + Cl", "type": "chlorination of a saturated carbon", "delta_h_kj_per_mol": -112}
{"reaction": "O=S(=O)(Nc1nncs1)C1CSc2cscc21 + ClCl -> O=S(=O)(Nc1nncs1)C1(Cl)CSc2cscc21 + Cl", "type": "chlorination of a saturated carbon", "delta_h_kj_per_mol": -97}
{"reaction": "O=S(=O)(Nc1nncs1)C1CSc2cscc21 + ClCl -> O=S(=O)(Nc1nncs1)C1CSc2c1csc2Cl + Cl", "type": "chlorination of the aromatic ring", "delta_h_kj_per_mol": -83}
{"reaction": "O=S(=O)(Nc1nncs1)C1CSc2cscc21 + O[N+](=O)[O-] -> O=[N+]([O-])c1scc2c1C(S(=O)(=O)Nc1nncs1)CS2 + O", "type": "nitration of the aromatic ring with nitric acid", "delta_h_kj_per_mol": -99}
{"reaction": "O=S(=O)(Nc1nncs1)C1CSc2cscc21 + O[N+](=O)[O-] -> O=[N+]([O-])c1nnc(NS(=O)(=O)C2CSc3cscc32)s1 + O", "type": "nitration of the aromatic ring with nitric acid", "delta_h_kj_per_mol": -90}